Conformers, computed (gas phase, atoms numbered as in the SMILES, hydrogens last, ±0.1 kcal/mol)

N#CN(C(=O)O)c1ccncc1:

| conformer | shape | energy above the lowest (kcal/mol) |
| --- | --- | --- |
| 1 | C2-N3-C4-O5 175°; N3-C4-O6-H13 180°; C2-N3-C7-C8 -21° | 0.00 |
| 2 | C2-N3-C4-O5 6°; N3-C4-O6-H13 179°; C2-N3-C7-C8 -143° | 2.01 |
| 3 | C2-N3-C4-O5 174°; N3-C4-O6-H13 1°; C2-N3-C7-C8 -23° | 3.55 |
| 4 | C2-N3-C4-O5 -12°; N3-C4-O6-H13 -5°; C2-N3-C7-C8 -40° | 6.94 |

O=C[C@H]1CCN(C=O)C1:

| conformer | shape | energy above the lowest (kcal/mol) |
| --- | --- | --- |
| 1 | O1-C2-C3-C4 7°; C5-N6-C7-O8 -179° | 0.00 |
| 2 | O1-C2-C3-C4 -107°; C5-N6-C7-O8 -177° | 0.70 |
| 3 | O1-C2-C3-C4 -116°; C5-N6-C7-O8 1° | 0.94 |
| 4 | O1-C2-C3-C4 -5°; C5-N6-C7-O8 4° | 1.62 |
| 5 | O1-C2-C3-C4 99°; C5-N6-C7-O8 -180° | 1.90 |

CN(C)CS(=O)(=O)NCBr:

| conformer | shape | energy above the lowest (kcal/mol) |
| --- | --- | --- |
| 1 | C1-N2-C4-S5 -73°; N2-C4-S5-O6 167°; C4-S5-N8-C9 -81°; S5-N8-C9-Br10 87° | 0.00 |
| 2 | C1-N2-C4-S5 -66°; N2-C4-S5-O6 -65°; C4-S5-N8-C9 80°; S5-N8-C9-Br10 -87° | 0.41 |
| 3 | C1-N2-C4-S5 144°; N2-C4-S5-O6 53°; C4-S5-N8-C9 99°; S5-N8-C9-Br10 87° | 1.75 |
| 4 | C1-N2-C4-S5 -72°; N2-C4-S5-O6 162°; C4-S5-N8-C9 111°; S5-N8-C9-Br10 -130° | 3.03 |

C#CCCC(=O)/C=C\c1ccc(C#N)cc1:

| conformer | shape | energy above the lowest (kcal/mol) |
| --- | --- | --- |
| 1 | C2-C3-C4-C5 -71°; C3-C4-C5-O6 -16°; C4-C5-C7-C8 -57°; C7-C8-C9-C10 -32° | 0.00 |
| 2 | C2-C3-C4-C5 179°; C3-C4-C5-O6 -17°; C4-C5-C7-C8 -59°; C7-C8-C9-C10 144° | 0.36 |
| 3 | C2-C3-C4-C5 180°; C3-C4-C5-O6 0°; C4-C5-C7-C8 -1°; C7-C8-C9-C10 -91° | 1.34 |

O=C(Nc1ccc2ccccc2c1)N[C@H]1CN[C@@H]2OCCC[C@H]2C1:

| conformer | shape | energy above the lowest (kcal/mol) |
| --- | --- | --- |
| 1 | O1-C2-N3-C4 0°; C2-N3-C4-C5 172°; O1-C2-N14-C15 9°; C2-N14-C15-C16 76°; N14 on C15 equatorial; O19 on C18 equatorial; C22 on C23 equatorial; N17 on C18 equatorial; C24 on C23 equatorial | 0.00 |
| 2 | O1-C2-N3-C4 -1°; C2-N3-C4-C5 -171°; O1-C2-N14-C15 -9°; C2-N14-C15-C16 162°; N14 on C15 equatorial; O19 on C18 equatorial; C22 on C23 equatorial; N17 on C18 equatorial; C24 on C23 equatorial | 0.09 |
| 3 | O1-C2-N3-C4 2°; C2-N3-C4-C5 -20°; O1-C2-N14-C15 11°; C2-N14-C15-C16 76°; N14 on C15 equatorial; O19 on C18 equatorial; C22 on C23 equatorial; N17 on C18 equatorial; C24 on C23 equatorial | 0.43 |
| 4 | O1-C2-N3-C4 1°; C2-N3-C4-C5 11°; O1-C2-N14-C15 -11°; C2-N14-C15-C16 163°; N14 on C15 equatorial; O19 on C18 equatorial; C22 on C23 equatorial; N17 on C18 equatorial; C24 on C23 equatorial | 0.58 |
| 5 | O1-C2-N3-C4 2°; C2-N3-C4-C5 173°; O1-C2-N14-C15 9°; C2-N14-C15-C16 -68°; N14 on C15 equatorial; O19 on C18 equatorial; C22 on C23 equatorial; N17 on C18 equatorial; C24 on C23 equatorial | 1.88 |

O=C(Nc1ccc2ccccc2c1)N[C@H]1CN[C@@H]2OCCC[C@@H]2C1:

| conformer | shape | energy above the lowest (kcal/mol) |
| --- | --- | --- |
| 1 | O1-C2-N3-C4 178°; C2-N3-C4-C5 -139°; O1-C2-N14-C15 -10°; C2-N14-C15-C16 159°; N14 on C15 equatorial; O19 on C18 equatorial; C22 on C23 axial; N17 on C18 axial; C24 on C23 equatorial | 0.00 |
| 2 | O1-C2-N3-C4 0°; C2-N3-C4-C5 -11°; O1-C2-N14-C15 11°; C2-N14-C15-C16 75°; N14 on C15 equatorial; O19 on C18 equatorial; C22 on C23 axial; N17 on C18 axial; C24 on C23 equatorial | 0.49 |
| 3 | O1-C2-N3-C4 2°; C2-N3-C4-C5 169°; O1-C2-N14-C15 7°; C2-N14-C15-C16 158°; N14 on C15 equatorial; O19 on C18 equatorial; C22 on C23 axial; N17 on C18 axial; C24 on C23 equatorial | 0.82 |
| 4 | O1-C2-N3-C4 -3°; C2-N3-C4-C5 22°; O1-C2-N14-C15 -10°; C2-N14-C15-C16 161° | 1.19 |
| 5 | O1-C2-N3-C4 2°; C2-N3-C4-C5 1°; O1-C2-N14-C15 163°; C2-N14-C15-C16 170°; N14 on C15 equatorial; O19 on C18 equatorial; C22 on C23 axial; N17 on C18 axial; C24 on C23 equatorial | 2.38 |